## Conformers, calculated (isolated molecules, atoms numbered as in the SMILES, hydrogens last, from a machine-learned potential, ±0.4 kJ/mol)

### NC(=O)CC(=S)OCS

conformer	shape	relative energy (kJ/mol)
1	H10-N1-C2-O3 -177°; N1-C2-C4-C5 25°; C2-C4-C5-S6 97°; C4-C5-O7-C8 174°; C5-O7-C8-S9 -82°	0.0
2	H10-N1-C2-O3 -179°; N1-C2-C4-C5 -169°; C2-C4-C5-S6 -108°; C4-C5-O7-C8 -176°; C5-O7-C8-S9 -84°	8.0
3	H10-N1-C2-O3 168°; N1-C2-C4-C5 65°; C2-C4-C5-S6 -80°; C4-C5-O7-C8 -177°; C5-O7-C8-S9 -174°	8.8
4	H10-N1-C2-O3 8°; N1-C2-C4-C5 62°; C2-C4-C5-S6 -82°; C4-C5-O7-C8 -177°; C5-O7-C8-S9 -177°	8.8
5	H10-N1-C2-O3 -176°; N1-C2-C4-C5 45°; C2-C4-C5-S6 105°; C4-C5-O7-C8 176°; C5-O7-C8-S9 -167°	9.7

16
NC(=O)CC(=S)OCS conformer 1, 0.0 kJ/mol
N 1.9692 -0.3219 0.1628
C 1.4281 -1.5405 0.3896
O 2.0901 -2.5509 0.5003
C -0.0958 -1.6107 0.5299
C -0.8421 -0.5057 -0.1505
S -1.5113 -0.6169 -1.6303
O -0.8344 0.5893 0.6259
C -1.3773 1.8032 0.0995
S -0.2125 2.6912 -0.9410
H 1.4250 0.5203 0.1167
H 2.9689 -0.2669 0.0959
H -0.3139 -1.5899 1.5987
H -0.3959 -2.5688 0.1215
H -1.5724 2.4240 0.9667
H -2.2900 1.5879 -0.4479
H -0.4356 1.9561 -2.0378

16
NC(=O)CC(=S)OCS conformer 2, 8.0 kJ/mol
N 1.8527 -2.5106 0.2555
C 1.3341 -1.3603 -0.2469
O 1.2672 -1.1312 -1.4344
C 0.8714 -0.3715 0.8192
C 0.0868 0.7475 0.2019
S 0.6400 2.2701 0.0388
O -1.0997 0.2886 -0.1844
C -1.9834 1.1776 -0.8734
S -2.9667 2.2077 0.2184
H 1.8903 -2.6932 1.2387
H 2.2026 -3.1954 -0.3885
H 1.7427 0.0331 1.3286
H 0.2428 -0.8881 1.5466
H -2.6702 0.5289 -1.4052
H -1.4080 1.7895 -1.5616
H -2.0026 3.1073 0.4467

16
NC(=O)CC(=S)OCS conformer 3, 8.8 kJ/mol
N 1.9583 1.8220 0.6368
C 0.8003 1.9674 -0.0515
O 0.0487 2.9094 0.0848
C 0.5248 0.8689 -1.0832
C 0.3243 -0.4797 -0.4502
S 1.5342 -1.4509 0.0681
O -0.9720 -0.7529 -0.3600
C -1.3491 -1.9860 0.2776
S -3.1126 -2.2113 0.1379
H 2.4459 0.9427 0.6146
H 2.1295 2.4592 1.3934
H 1.3733 0.8086 -1.7615
H -0.3719 1.1599 -1.6207
H -0.8658 -2.8175 -0.2308
H -1.0170 -1.9619 1.3114
H -3.4511 -1.2779 1.0333

16
NC(=O)CC(=S)OCS conformer 4, 8.8 kJ/mol
N 2.4277 1.0790 0.4987
C 1.7845 0.9090 -0.6813
O 1.7505 1.7479 -1.5562
C 1.1375 -0.4670 -0.8710
C 0.0681 -0.7501 0.1464
S 0.3490 -1.3044 1.6600
O -1.1270 -0.4642 -0.3577
C -2.2675 -0.6218 0.5054
S -3.7576 -0.2706 -0.4097
H 2.7908 1.9922 0.7022
H 2.2958 0.4199 1.2462
H 1.9094 -1.2285 -0.7836
H 0.7084 -0.4739 -1.8681
H -2.1498 0.0295 1.3664
H -2.3205 -1.6536 0.8456
H -3.5993 1.0565 -0.4432

### CC(=O)/C=C/C=N/c1ccncc1

conformer	shape	relative energy (kJ/mol)
1	C1-C2-C4-C5 180°; C4-C5-C6-N7 180°; C6-N7-C8-C9 -47°	0.0
2	C1-C2-C4-C5 0°; C4-C5-C6-N7 179°; C6-N7-C8-C9 -90°	0.8
3	C1-C2-C4-C5 179°; C4-C5-C6-N7 -1°; C6-N7-C8-C9 -47°	7.5
4	C1-C2-C4-C5 0°; C4-C5-C6-N7 0°; C6-N7-C8-C9 -91°	13.1

### C#CC[C@H](C=C)N/C=C/Oc1ccccc1

conformer	shape	relative energy (kJ/mol)
1	C2-C3-C4-C5 70°; C3-C4-C5-C6 -115°; C3-C4-N7-C8 -167°; C4-N7-C8-C9 10°; C8-C9-O10-C11 129°	0.0
2	C2-C3-C4-C5 64°; C3-C4-C5-C6 -138°; C3-C4-N7-C8 -67°; C4-N7-C8-C9 -17°; C8-C9-O10-C11 -133°	3.2
3	C2-C3-C4-C5 -68°; C3-C4-C5-C6 -136°; C3-C4-N7-C8 -69°; C4-N7-C8-C9 -12°; C8-C9-O10-C11 130°	4.4
4	C2-C3-C4-C5 70°; C3-C4-C5-C6 0°; C3-C4-N7-C8 -66°; C4-N7-C8-C9 -18°; C8-C9-O10-C11 -131°	4.6

### C#CC[C@H](C=C)N/C=C\Oc1ccccc1

conformer	shape	relative energy (kJ/mol)
1	C2-C3-C4-C5 72°; C3-C4-C5-C6 -135°; C3-C4-N7-C8 -62°; C4-N7-C8-C9 136°; C8-C9-O10-C11 -129°	0.0
2	C2-C3-C4-C5 64°; C3-C4-C5-C6 119°; C3-C4-N7-C8 -174°; C4-N7-C8-C9 -144°; C8-C9-O10-C11 137°	0.5
3	C2-C3-C4-C5 -70°; C3-C4-C5-C6 -2°; C3-C4-N7-C8 -65°; C4-N7-C8-C9 141°; C8-C9-O10-C11 -139°	5.0
4	C2-C3-C4-C5 -170°; C3-C4-C5-C6 -5°; C3-C4-N7-C8 -74°; C4-N7-C8-C9 151°; C8-C9-O10-C11 -78°	8.1